Proton affinities of O=S(=O)(NCC1CC1)c1cccc(Cl)c1, calculated (isolated molecules, 298.15 K, machine-learned potential, ±3 kJ/mol):

ion formed	atom	proton affinity (kJ/mol)
O=S(=[OH+])(NCC1CC1)c1cccc(Cl)c1	O	827.7